Heats of reaction (calculated, isolated molecules, 298.15 K, ±3 kJ/mol)

reaction                                                                        ΔH (kJ/mol)  ΔG (kJ/mol)
CC(=O)C1CCCN1C + ClCl (chlorine) → CC(=O)C1C(Cl)CCN1C + Cl (hydrogen chloride)  -123.7       -120.1
CC(=O)C1CCCNC1 + C (methane) → CC1CCCNC1 + CC=O (acetaldehyde)                  38.6         28.4
CC(=O)C1CCCOC1 + ClCl (chlorine) → CC(=O)C1COCCC1Cl + Cl (hydrogen chloride)    -133.7       -130.4
CC(=O)C1CCNC1(F)C(C)(C)C + O (water) → CC(O)(O)C1CCNC1(F)C(C)(C)C               -6.4         46.1